## Bonds broken and formed (computed, gas phase, 298.15 K, bond dissociation enthalpies in kJ/mol, ±2 kJ/mol)

CN(C)C(N)C(=O)OCC=O + hydrogen peroxide, OO → CN(C)C(N)O + O=CCOC(=O)O; broken C-C in CN(C)C(N)C(=O)OCC=O 365.4, O-O in hydrogen peroxide, OO 209.5; formed C-O in CN(C)C(N)O 403.0, C-O in O=CCOC(=O)O 472.7; ΔH 574.9 - 875.7 = -300.8 kJ/mol